**Conformers of O=Cc1cccc(/C=C/B(O)O)c1, computed (gas phase, atoms numbered as in the SMILES, hydrogens last, machine-learned potential, ±0.1 kcal/mol)**

| conformer | shape | energy above the lowest (kcal/mol) |
| --- | --- | --- |
| 1 | O1-C2-C3-C4 0°; C6-C7-C8-C9 178°; C8-C9-B10-O11 0°; C9-B10-O11-H20 180°; C9-B10-O12-H21 0° | 0.00 |
| 2 | O1-C2-C3-C4 1°; C6-C7-C8-C9 -11°; C8-C9-B10-O11 -2°; C9-B10-O11-H20 180°; C9-B10-O12-H21 0° | 0.14 |
| 3 | O1-C2-C3-C4 180°; C6-C7-C8-C9 7°; C8-C9-B10-O11 1°; C9-B10-O11-H20 0°; C9-B10-O12-H21 -180° | 0.42 |